Distorted molecules: calculated positions (Å) and forces (eV/Å, ±0.009); atoms in the order of the SMILES, hydrogens last

CC(=O)/C=C/C=C/C=C\B(O)O

Energy above the relaxed shape: 7.662 eV

23
positions, forces
C 3.649 -1.594 3.179 2.996 -1.835 2.236
C 3.073 -1.298 1.941 1.374 0.230 -8.437
O 3.667 -1.362 0.734 -1.798 0.007 5.625
C 1.709 -0.879 1.918 -1.572 0.644 -0.199
C 1.043 -0.582 0.804 -1.500 2.161 -4.766
C -0.395 0.016 0.746 3.675 -0.807 -3.968
C -1.012 0.434 -0.496 9.424 -3.321 -1.091
C -2.257 0.671 -0.540 -10.918 6.074 -1.546
C -3.185 1.393 -1.729 20.452 -4.730 2.254
B -2.468 1.203 -2.963 -0.842 2.318 -8.020
O -3.309 1.723 -4.294 0.710 -1.329 4.098
O -1.205 0.901 -3.364 0.876 -0.400 -0.974
H 2.990 -2.372 3.686 1.216 0.876 -0.334
H 3.646 -0.682 3.750 -0.243 0.296 0.628
H 4.773 -1.857 3.055 -2.099 -0.076 0.343
H 1.108 -0.662 2.767 0.117 -0.325 1.300
H 1.612 -0.562 -0.287 -1.518 -0.492 3.013
H -0.787 0.344 1.628 -1.472 0.333 2.361
H -0.399 0.360 -1.558 -1.390 0.030 3.093
H -2.773 0.879 0.428 0.209 -0.900 -0.569
H -4.011 1.420 -1.560 -16.995 1.044 3.603
H -4.168 1.872 -3.836 0.716 0.041 -1.091
H -0.940 0.920 -4.345 -1.417 0.160 2.442

C=CO[C@@H](/C=C\[SiH3])c1ccc(N)cc1

Energy above the relaxed shape: 0.589 eV

29
positions, forces
C -2.177 -1.205 -1.685 0.816 0.778 -0.020
C -2.152 0.123 -1.495 -3.746 -0.428 -0.143
O -1.152 0.909 -1.193 1.678 1.194 0.164
C 0.133 0.350 -1.232 1.861 0.586 1.044
C 1.184 1.494 -1.272 -2.539 0.582 -0.090
C 0.855 2.814 -1.247 -0.752 -2.021 -0.202
Si -0.828 3.641 -1.228 0.140 -0.450 1.573
C 0.420 -0.504 -0.001 -0.662 0.454 0.178
C 0.013 -0.073 1.273 1.380 -1.942 -0.656
C 0.294 -0.834 2.393 -0.434 -0.007 0.540
C 0.945 -2.058 2.327 0.282 -0.749 -0.860
N 1.148 -2.883 3.456 -2.030 2.293 -0.293
C 1.330 -2.476 1.053 0.799 -1.138 -0.186
C 1.066 -1.717 -0.089 1.116 -0.955 -0.724
H -1.304 -1.824 -1.633 0.285 -0.070 0.057
H -3.073 -1.687 -1.959 -0.896 -0.210 -0.120
H -3.124 0.739 -1.491 1.556 -1.130 -0.181
H 0.272 -0.270 -2.107 -0.158 -0.167 -0.450
H 2.187 1.147 -1.327 0.738 -0.150 0.018
H 1.670 3.463 -1.309 1.244 1.038 0.020
H -1.663 3.351 -2.353 -0.435 -0.178 -0.728
H -0.534 5.080 -1.234 -0.017 0.202 0.025
H -1.600 3.299 0.049 0.436 0.331 -0.719
H -0.457 0.833 1.383 -1.128 1.946 0.195
H -0.065 -0.520 3.357 -0.060 0.313 0.246
H 1.184 -2.285 4.264 0.143 -0.343 0.400
H 1.910 -3.472 3.391 1.709 -1.215 -0.143
H 1.887 -3.440 0.947 -0.606 0.926 0.065
H 1.483 -2.103 -1.062 -0.719 0.509 0.988

S=C(CBr)OCCl

Energy above the relaxed shape: 0.110 eV

11
positions, forces
S 0.813 -0.730 -1.722 0.005 -0.053 0.045
C 0.054 0.157 -0.592 0.294 -0.154 -0.769
C -0.623 1.440 -0.881 0.918 1.864 0.056
Br -2.521 1.210 -0.801 -0.364 0.051 -0.040
O -0.068 -0.107 0.693 0.084 -1.087 1.341
C 0.483 -1.337 1.201 0.020 0.509 -1.219
Cl 2.194 -1.119 1.528 0.283 -0.058 0.071
H -0.328 1.849 -1.857 -0.385 -0.500 0.234
H -0.323 2.219 -0.131 -0.472 -0.861 -0.433
H 0.367 -2.126 0.448 0.034 0.267 0.305
H 0.000 -1.546 2.127 -0.421 0.022 0.408

C#CC[C@@H](OC(C)=O)[S@@](C)=O

Energy above the relaxed shape: 6.076 eV

21
positions, forces
C -0.665 -0.005 3.484 1.665 0.803 4.614
C -1.197 0.053 2.431 -2.903 0.137 -5.357
C -1.885 -0.143 0.926 1.577 4.939 5.197
C -0.869 0.459 0.001 5.675 -1.477 7.195
O 0.282 -0.441 0.108 1.066 1.150 -0.008
C 1.485 0.156 0.040 3.630 0.234 1.519
C 2.691 -0.852 0.217 -5.175 3.877 8.336
O 1.813 1.337 0.014 -2.334 -0.802 -0.502
S -1.534 0.320 -1.358 -10.794 -3.986 -11.302
C -0.401 0.481 -2.591 6.826 1.569 1.222
O -2.341 -1.172 -1.659 2.946 4.203 1.403
H -0.314 0.207 4.531 -0.447 -0.662 -1.938
H -2.729 0.573 0.766 -0.147 -1.513 0.914
H -1.957 -1.156 1.038 -0.879 -2.485 -1.400
H -0.586 1.503 0.189 0.044 -0.348 0.352
H 2.585 -1.382 -0.515 -0.076 -6.259 -8.120
H 3.516 -0.270 0.312 2.425 1.138 0.366
H 2.329 -1.464 1.123 1.248 0.874 -1.127
H 0.438 -0.296 -2.380 -1.475 0.801 -0.739
H 0.252 1.472 -2.237 -1.670 -2.004 -0.974
H -0.527 0.582 -3.663 -1.203 -0.191 0.351

N#CNC(=O)NN

Energy above the relaxed shape: 4.044 eV

11
positions, forces
N -0.682 0.032 -2.948 -4.136 -0.062 6.033
C -1.292 0.036 -1.838 6.495 0.147 -5.318
N -1.287 0.087 -0.487 -10.299 0.699 -4.115
C -0.597 0.077 0.589 10.329 -1.752 -4.784
O -0.908 -0.008 1.681 -2.094 0.306 5.999
N 0.796 -0.064 0.085 1.083 -0.399 -3.794
N 1.968 -0.209 0.950 -5.119 -0.283 4.243
H -2.317 0.137 -0.224 1.545 -0.090 -0.062
H 1.130 -0.257 -1.093 -1.952 0.882 4.961
H 1.674 0.625 1.580 1.802 -1.080 -0.889
H 1.458 -0.949 1.718 2.347 1.631 -2.274

CC(C)C/C(O)=C/C(F)(F)F

Energy above the relaxed shape: 0.201 eV

22
positions, forces
C 1.087 -2.293 1.480 0.622 -0.329 0.276
C 0.613 -1.375 0.372 1.617 -1.105 -1.740
C 1.821 -0.647 -0.249 -0.574 0.567 0.364
C -0.403 -0.429 0.847 -1.000 1.968 1.002
C -1.017 0.435 -0.211 0.264 0.172 -0.670
O -1.626 -0.316 -1.162 -0.061 0.316 0.194
C -0.886 1.780 -0.237 0.573 -0.275 0.816
C -1.402 2.708 -1.247 -0.303 1.121 -1.032
F -2.105 2.102 -2.261 0.272 0.236 0.733
F -0.436 3.433 -1.886 -0.433 -0.680 0.583
F -2.221 3.641 -0.702 0.238 -0.573 -0.296
H 1.833 -3.040 1.130 -0.519 0.495 0.057
H 0.248 -2.831 1.900 -0.161 -0.213 0.201
H 1.575 -1.732 2.298 -0.255 -0.088 -0.348
H 0.152 -1.987 -0.447 0.320 0.340 0.719
H 1.510 -0.002 -1.078 0.149 -0.151 0.123
H 2.305 -0.017 0.506 -0.144 0.041 -0.044
H 2.574 -1.331 -0.584 0.256 -0.477 -0.323
H -1.205 -0.970 1.308 -0.623 -0.426 0.274
H -0.038 0.261 1.632 0.176 -0.423 -0.316
H -2.010 0.269 -1.827 0.048 -0.107 0.029
H -0.324 2.276 0.574 -0.461 -0.409 -0.601

C=C/C=C(/CC=C)C(=O)SC

Energy above the relaxed shape: 1.625 eV

23
positions, forces
C -0.839 -0.037 3.825 -2.543 1.571 -1.530
C -0.799 0.222 2.485 0.823 1.784 -0.244
C 0.287 -0.319 1.633 -2.952 0.730 -0.028
C 0.481 -0.183 0.318 -0.074 0.951 -0.249
C 1.612 -0.908 -0.367 -1.538 0.146 -2.469
C 1.087 -2.007 -1.376 6.717 4.695 3.075
C -0.100 -2.284 -1.431 -8.432 -3.820 -1.792
C -0.333 0.840 -0.424 0.490 0.576 -1.197
O -1.499 1.162 -0.301 0.988 -0.665 0.334
S 0.689 1.708 -1.711 0.216 -1.562 0.935
C -0.608 2.656 -2.336 -1.199 3.332 -2.385
H -0.303 -0.792 4.293 1.220 -1.171 0.582
H -1.653 0.417 4.433 0.832 -0.258 -0.512
H -1.382 1.065 1.996 0.396 -1.392 1.030
H 0.780 -1.078 2.092 1.993 -1.939 1.399
H 2.255 -0.210 -0.933 -0.175 -0.294 0.355
H 2.177 -1.417 0.343 1.166 -0.627 1.350
H 1.832 -2.419 -1.947 1.530 -1.091 -1.376
H -0.421 -3.102 -2.140 0.092 1.015 0.820
H -0.890 -1.865 -0.818 0.149 0.081 -0.049
H -1.489 2.124 -2.784 0.877 0.133 0.898
H -0.194 3.281 -3.285 -0.673 -1.266 2.349
H -0.929 3.397 -1.533 0.098 -0.927 -1.296

CSC[C@@](N)(C#N)C(C)=O

Energy above the relaxed shape: 0.298 eV

20
positions, forces
C -1.612 -1.930 1.616 0.009 -0.005 -0.018
S -0.643 -2.373 0.158 -0.005 -0.006 0.017
C 0.514 -0.996 0.056 -0.023 0.026 0.027
C 0.007 0.223 -0.764 -0.025 -0.206 -0.224
N -0.433 -0.102 -2.101 -0.045 -0.049 0.035
C -1.092 0.883 -0.035 0.023 -0.053 -0.047
N -1.928 1.398 0.575 -0.047 0.013 0.019
C 1.224 1.174 -0.870 -0.953 -0.866 -0.361
C 1.322 2.163 0.208 4.661 1.844 -0.688
O 1.993 1.011 -1.785 0.106 0.243 0.230
H -2.253 -1.074 1.437 -0.005 0.012 0.000
H -2.222 -2.801 1.840 -0.008 -0.007 0.002
H -0.952 -1.738 2.458 0.007 -0.002 0.009
H 0.815 -0.702 1.064 -0.008 -0.015 -0.012
H 1.390 -1.378 -0.468 0.017 -0.010 -0.011
H 0.387 -0.233 -2.680 0.000 -0.004 -0.006
H -0.974 -0.959 -2.083 0.003 0.006 -0.022
H 1.260 1.778 1.189 -0.493 -0.603 0.949
H 2.420 2.620 0.121 -2.231 -0.892 0.215
H 0.680 2.993 0.074 -0.984 0.575 -0.112